## Computed reaction energies (gas phase, 298.15 K, ±0.02 eV)

reaction	ΔH (eV)
CC(=O)OCC=S + ClCl → O=C(CCl)OCC=S + Cl	-0.921
CC(=S)B(O)O + ClCl → OB(O)C(=S)CCl + Cl	-1.080
CC(=S)C(=O)O + ClCl → O=C(O)C(=S)CCl + Cl	-0.994